## Computed geometry and vibrations (gas phase, Å, at the energy minimum)

### C=CCC[C@@H](C(=O)O)P(C)C, C8H15O2P

26
C=CCC[C@@H](C(=O)O)P(C)C
C 0.929 -0.341 -1.926
H 0.022 0.903 2.533
C -0.776 -0.335 -0.041
C 1.778 0.503 -2.822
P -1.883 0.791 0.966
H 0.878 1.020 -0.267
H -3.295 0.166 2.811
H -3.203 -1.142 1.632
H -0.085 -3.008 1.542
H 3.665 -0.210 -2.216
H -1.456 -0.911 -0.670
C -2.620 -0.391 2.163
H 1.253 1.199 -3.469
H -1.875 -0.893 2.780
C -0.014 -1.286 0.825
H 1.560 -1.063 -1.402
H -1.232 2.125 2.849
H 3.676 1.110 -3.510
C -0.669 1.608 2.071
H -0.101 2.355 1.519
O -0.633 -2.482 0.944
C 3.109 0.467 -2.852
O 1.021 -1.045 1.397
C 0.163 0.503 -0.907
H 0.212 -0.909 -2.526
H -0.425 1.265 -1.424

Harmonic vibrations (cm^-1): 38, 53, 60, 77, 102, 141, 155, 197, 213, 225, 247, 257, 288, 312, 339, 440, 503, 585, 630, 657, 676, 700, 730, 778, 814, 838, 875, 886, 924, 939, 957, 973, 1007, 1023, 1058, 1088, 1124, 1168, 1193, 1247, 1290, 1310, 1322, 1328, 1333, 1339, 1386, 1412, 1459, 1464, 1466, 1479, 1483, 1484, 1499, 1695, 1792, 3020, 3032, 3035, 3041, 3066, 3074, 3103, 3119, 3123, 3132, 3134, 3138, 3147, 3235, 3764
Zero-point energy: 137.6 kcal/mol
Entropy at 298.15 K (vibrations below 60 cm^-1 counted as 60): 493.9 J/(mol K)
Rotational constants (GHz): 1.482, 0.532, 0.466

### N#C[C@@H](C/C=C/c1ccccc1)C(=O)n1nnnc1OC(F)(F)F, C14H10F3N5O2

34
N#C[C@@H](C/C=C/c1ccccc1)C(=O)n1nnnc1OC(F)(F)F
C 1.623 2.263 3.279
C -0.905 -4.060 -0.712
C 0.839 0.122 2.491
N -0.453 -0.761 -2.352
C -0.120 -1.982 -1.688
H -0.659 -1.975 1.438
H 0.926 -0.955 2.489
C 0.247 0.392 -2.471
C -2.144 -1.964 -0.200
H -0.922 2.644 1.078
N -1.670 -0.536 -2.926
N -1.656 0.667 -3.358
F 2.274 2.192 -3.159
F 1.331 2.605 -1.273
N -0.607 -5.072 -0.240
C -1.056 0.010 0.839
H -1.978 -2.953 -2.127
O 1.475 0.486 -1.963
O 1.019 -2.256 -1.470
H -2.726 -1.210 -0.724
C -1.341 -2.776 -1.259
H -2.836 -2.656 0.279
C -0.124 0.751 1.695
H 2.443 0.372 3.885
C 1.702 0.872 3.277
C 0.676 2.899 2.487
N -0.466 1.290 -3.084
C -1.230 -1.317 0.793
H 0.611 3.978 2.477
H -1.663 0.626 0.179
F 3.216 1.576 -1.330
H 2.298 2.843 3.891
C -0.188 2.147 1.699
C 2.066 1.738 -1.940

Harmonic vibrations (cm^-1): 1, 14, 25, 35, 48, 55, 68, 90, 97, 116, 129, 155, 179, 194, 229, 268, 286, 314, 323, 362, 375, 399, 407, 436, 445, 456, 507, 525, 564, 570, 615, 624, 627, 695, 701, 710, 716, 734, 760, 796, 824, 831, 853, 867, 876, 931, 933, 963, 986, 989, 1000, 1005, 1010, 1018, 1049, 1065, 1098, 1110, 1116, 1167, 1175, 1202, 1205, 1210, 1221, 1241, 1279, 1296, 1313, 1317, 1327, 1344, 1352, 1360, 1381, 1384, 1483, 1485, 1496, 1534, 1601, 1628, 1651, 1703, 1838, 2305, 3068, 3085, 3118, 3127, 3161, 3173, 3184, 3192, 3201, 3211
Zero-point energy: 147.5 kcal/mol
Entropy at 298.15 K (vibrations below 60 cm^-1 counted as 60): 634.9 J/(mol K)
Rotational constants (GHz): 0.285, 0.222, 0.157

### N#C[C@@H](C/C=C\c1ccccc1)C(=O)n1nnnc1OC(F)(F)F, C14H10F3N5O2

34
N#C[C@@H](C/C=C\c1ccccc1)C(=O)n1nnnc1OC(F)(F)F
C 1.574 -0.938 -1.887
F -3.235 2.059 0.628
N -1.681 0.146 2.106
C 0.628 -2.818 -0.506
H 3.072 0.654 0.182
C -0.705 -2.090 -0.511
H 2.832 2.080 2.176
O -2.780 -0.038 0.005
C 1.284 0.370 -1.869
H 1.845 -1.214 0.229
C 0.938 2.890 1.570
C 2.185 1.260 0.306
O -1.527 -2.126 -1.373
H -0.676 2.091 -1.302
H 1.055 0.843 -2.817
C 0.636 -3.814 -1.577
C -0.043 2.895 0.585
H 1.577 -1.447 -2.844
N -0.580 -0.510 2.598
C 1.193 1.237 -0.679
C 0.088 2.082 -0.534
C -3.753 0.876 0.359
N -0.110 -1.342 1.754
H -0.913 3.528 0.691
C 2.057 2.077 1.423
N 0.706 -4.595 -2.426
F -4.451 0.463 1.397
F -4.541 0.977 -0.687
C 1.788 -1.801 -0.682
H 0.835 3.518 2.442
H 2.709 -2.378 -0.770
H 0.753 -3.323 0.452
C -1.854 -0.343 0.916
N -0.906 -1.273 0.643

Harmonic vibrations (cm^-1): 10, 28, 37, 46, 59, 71, 81, 83, 90, 112, 138, 151, 190, 203, 214, 260, 300, 311, 321, 363, 397, 413, 428, 447, 453, 480, 508, 522, 564, 591, 624, 626, 647, 698, 712, 714, 715, 729, 748, 780, 803, 818, 827, 864, 879, 932, 941, 959, 983, 992, 998, 1006, 1010, 1017, 1050, 1058, 1087, 1103, 1113, 1164, 1175, 1197, 1202, 1210, 1218, 1233, 1277, 1281, 1299, 1312, 1325, 1352, 1357, 1361, 1388, 1441, 1480, 1483, 1498, 1532, 1603, 1623, 1650, 1695, 1838, 2304, 3071, 3087, 3146, 3155, 3168, 3169, 3181, 3193, 3202, 3213
Zero-point energy: 147.8 kcal/mol
Entropy at 298.15 K (vibrations below 60 cm^-1 counted as 60): 630.7 J/(mol K)
Rotational constants (GHz): 0.319, 0.229, 0.169

### O=C(O)c1cccc(Nc2cccc(OC(=O)n3cnnn3)c2)c1, C15H11N5O4

35
O=C(O)c1cccc(Nc2cccc(OC(=O)n3cnnn3)c2)c1
C 0.153 2.079 -2.116
O 1.533 -2.331 -1.040
N -0.296 -5.316 -0.547
C 0.326 -0.735 1.115
N -0.416 -6.227 -1.436
H -1.610 3.448 1.027
C 0.793 -4.735 -2.361
O -2.803 4.962 -2.414
C -1.449 3.541 -1.099
H 1.925 -1.284 4.589
O 0.397 -3.121 0.768
N 0.256 -5.899 -2.591
C 0.586 0.360 1.938
N 0.272 1.663 1.563
H 1.512 -3.241 3.084
H 1.321 0.879 -0.778
N 0.473 -4.343 -1.107
C 0.868 -3.144 -0.469
O -3.069 5.040 -0.193
H 0.009 2.275 2.315
C 1.261 -2.235 2.787
C -0.110 2.086 0.286
H 1.370 0.992 3.836
H 1.399 -4.151 -3.028
C 1.165 0.145 3.196
H -3.497 5.627 -2.331
C -0.835 3.049 -2.247
H 0.653 1.696 -2.994
C 0.690 -1.994 1.554
H -1.122 3.421 -3.218
C 1.483 -1.137 3.614
C 0.527 1.606 -0.865
C -2.511 4.577 -1.156
H -0.156 -0.613 0.158
C -1.098 3.057 0.158

Harmonic vibrations (cm^-1): 13, 20, 29, 38, 53, 58, 75, 100, 144, 154, 171, 180, 231, 235, 269, 286, 328, 334, 351, 394, 425, 432, 459, 500, 506, 522, 581, 588, 609, 616, 639, 643, 660, 693, 705, 717, 759, 768, 772, 776, 796, 826, 853, 882, 893, 903, 915, 930, 940, 941, 985, 992, 1004, 1004, 1015, 1018, 1087, 1100, 1113, 1122, 1137, 1178, 1186, 1191, 1206, 1226, 1263, 1267, 1280, 1318, 1335, 1347, 1355, 1364, 1392, 1433, 1454, 1496, 1518, 1520, 1529, 1563, 1636, 1642, 1658, 1668, 1796, 1834, 3184, 3190, 3191, 3205, 3205, 3226, 3229, 3229, 3304, 3633, 3776
Zero-point energy: 159.1 kcal/mol
Entropy at 298.15 K (vibrations below 60 cm^-1 counted as 60): 614.3 J/(mol K)
Rotational constants (GHz): 0.369, 0.111, 0.091

### C#CC[C@@H](CC(F)F)N=O, C6H7F2NO

17
C#CC[C@@H](CC(F)F)N=O
H -1.891 0.590 1.565
C -0.684 3.096 -0.027
H -0.611 4.032 -0.523
C 0.915 -0.303 -0.256
H 1.609 -0.354 0.584
C -0.874 0.740 1.201
H 1.179 -2.407 -0.812
N -0.615 -1.646 1.080
C -0.775 2.039 0.543
F 0.453 -1.334 -2.315
C -0.513 -0.408 0.251
C 1.263 -1.402 -1.224
O -1.605 -2.296 0.851
H -1.234 -0.471 -0.564
H 1.054 0.651 -0.763
F 2.538 -1.236 -1.660
H -0.210 0.710 2.067

Harmonic vibrations (cm^-1): 30, 42, 69, 82, 142, 161, 277, 330, 344, 375, 391, 479, 528, 571, 632, 655, 666, 840, 876, 928, 982, 1040, 1091, 1124, 1131, 1161, 1216, 1269, 1301, 1324, 1365, 1384, 1409, 1446, 1476, 1486, 1593, 2181, 3048, 3065, 3086, 3094, 3100, 3128, 3462
Zero-point energy: 77.7 kcal/mol
Entropy at 298.15 K (vibrations below 60 cm^-1 counted as 60): 433.2 J/(mol K)
Rotational constants (GHz): 1.455, 0.920, 0.647